Electron affinities of radicals, computed (isolated molecules, 298.15 K, machine-learned potential, ±2 kJ/mol):

radical	anion	electron affinity (kJ/mol)
[CH2]C(=O)OCCCCCC(=O)O	[CH2-]C(=O)OCCCCCC(=O)O	176.1
CC(=O)OCCCC[CH]C(=O)O	CC(=O)OCCCC[CH-]C(=O)O	186.1
CC(=O)OCCCCCC([O])=O	CC(=O)OCCCCCC(=O)[O-]	351.1
[CH2]C(=O)OCCCCCC=O	[CH2-]C(=O)OCCCCCC=O	187.5
CC(=O)OCCCC[CH]C=O	CC(=O)OCCCC[CH-]C=O	198.3
[CH2]C(=O)OCCCCCCc1ccccc1	[CH2-]C(=O)OCCCCCCc1ccccc1	173.5
[CH2]C(=O)OCCCCCN(C)C	[CH2-]C(=O)OCCCCCN(C)C	179.2
[CH2]C(=O)OCCCCCOC(C)=O	[CH2-]C(=O)OCCCCCOC(C)=O	182.7
[CH2]C(=O)OCCCCC[N+](=O)[O-]	[CH2-]C(=O)OCCCCC[N+](=O)[O-]	218.9